Distorted molecules: calculated positions (Å) and forces (eV/Å, ±0.009); atoms in the order of the SMILES, hydrogens last

## S=C(NS)Nc1cccs1

Energy above the relaxed shape: 0.635 eV

atom x y z Fx Fy Fz
S1 2.270 1.599 -0.836 -0.056 -0.149 -0.182
C2 1.213 1.400 0.418 1.245 1.328 0.530
N3 1.452 2.247 1.552 -8.943 -7.209 0.159
S4 0.430 2.084 2.954 0.996 0.501 -0.775
N5 0.185 0.536 0.462 0.162 0.469 0.524
C6 -0.250 -0.369 -0.506 0.088 0.019 -0.063
C7 -1.359 -1.154 -0.328 -0.059 -0.012 0.043
C8 -1.593 -2.012 -1.432 0.028 0.015 0.006
C9 -0.657 -1.854 -2.411 0.002 -0.016 -0.026
S10 0.520 -0.665 -2.020 0.006 0.009 -0.010
H11 2.152 2.789 1.530 6.481 4.967 -0.195
H12 1.089 1.102 3.598 0.042 0.032 -0.058
H13 -0.375 0.558 1.304 0.002 0.030 0.039
H14 -1.975 -1.112 0.559 0.013 -0.005 -0.017
H15 -2.415 -2.707 -1.491 -0.010 -0.003 0.001
H16 -0.591 -2.369 -3.356 0.003 0.024 0.025

## C=CC/C=C\[C@H](O)C(F)F

Energy above the relaxed shape: 0.212 eV

atom x y z Fx Fy Fz
C1 -3.141 1.540 -0.232 -1.862 0.065 -0.688
C2 -2.087 0.762 -0.065 -0.821 -1.607 -0.488
C3 -0.763 1.277 0.255 1.701 0.302 0.576
C4 0.243 1.000 -0.838 0.293 -0.442 -0.202
C5 1.285 0.143 -0.796 -0.263 0.796 -0.748
C6 1.721 -0.691 0.344 -0.832 -1.225 0.913
O7 3.125 -0.858 0.287 -0.116 -0.365 0.764
C8 1.048 -2.115 0.253 0.528 1.426 1.565
F9 -0.281 -1.993 0.480 0.081 -0.084 -0.267
F10 1.535 -2.890 1.292 -0.078 0.321 -0.694
H11 -4.141 1.146 -0.524 0.979 0.185 0.374
H12 -3.098 2.620 -0.164 0.215 -0.010 0.140
H13 -2.185 -0.346 -0.195 0.108 1.127 0.167
H14 -0.431 0.810 1.195 0.045 0.213 -0.210
H15 -0.795 2.364 0.409 -0.118 -0.214 0.047
H16 0.055 1.531 -1.781 0.110 -0.254 0.377
H17 1.907 0.024 -1.693 -0.252 0.082 0.363
H18 1.382 -0.285 1.332 0.321 -0.186 -0.723
H19 3.358 -1.394 1.071 -0.036 0.420 -0.703
H20 1.246 -2.592 -0.679 -0.004 -0.548 -0.563

## CC(=O)/C=C/COO

Energy above the relaxed shape: 4.901 eV

atom x y z Fx Fy Fz
C1 2.191 -1.134 0.684 0.479 6.023 -4.367
C2 1.377 -1.121 -0.688 6.107 -4.502 -2.170
O3 2.010 -1.940 -1.550 -3.832 3.668 2.688
C4 0.264 -0.231 -1.042 9.590 4.541 20.631
C5 -0.119 0.615 0.000 -0.506 -0.087 -2.346
C6 -1.270 1.571 -0.346 -0.338 -5.171 5.284
O7 -2.218 1.490 0.825 -0.201 -0.675 -0.518
O8 -2.751 0.061 0.819 -2.925 1.377 -0.606
H9 3.028 -1.745 0.757 1.238 -1.229 -0.783
H10 2.598 0.050 0.734 -1.111 -3.111 0.453
H11 1.546 -1.357 1.394 -2.868 -0.506 3.854
H12 -0.089 -0.459 -1.754 -9.003 -4.161 -17.157
H13 0.332 0.677 1.048 -0.521 -0.187 -1.971
H14 -1.865 1.195 -1.072 -1.132 -0.494 -3.047
H15 -0.979 2.512 -0.305 1.040 4.461 -0.415
H16 -3.821 0.183 0.684 3.982 0.050 0.468

## O=C(O)[C@H]1O[C@H]1CF

Energy above the relaxed shape: 0.777 eV

atom x y z Fx Fy Fz
O1 -0.064 1.957 0.336 -0.188 0.462 -0.977
C2 0.184 1.315 -0.649 0.625 -1.771 0.537
O3 -0.102 1.604 -1.947 -0.415 1.120 1.324
C4 0.866 -0.050 -0.582 1.171 1.108 -1.597
O5 1.617 -0.344 0.602 -1.351 -0.466 -0.290
C6 0.417 -1.108 0.282 -1.355 2.222 1.307
C7 -0.822 -0.895 1.172 6.345 0.767 4.683
F8 -1.882 -1.388 0.716 -4.640 -2.008 -2.562
H9 -0.564 2.463 -1.860 0.177 -0.409 -0.511
H10 1.389 -0.304 -1.523 -0.363 0.088 0.606
H11 0.554 -2.081 -0.024 0.534 -2.057 -0.585
H12 -0.895 0.111 1.536 -0.307 0.957 -0.710
H13 -0.560 -1.380 2.181 -0.231 -0.016 -1.225

## C=C[C@H](F)C[N+](=O)[O-]

Energy above the relaxed shape: 0.279 eV

atom x y z Fx Fy Fz
C1 0.721 -1.803 -1.620 -2.410 2.058 6.032
C2 0.925 -0.605 -0.976 0.111 -1.627 -1.588
C3 0.374 -0.197 0.352 -0.018 -0.266 -0.121
F4 -0.313 -1.245 0.940 -0.018 -0.022 0.017
C5 -0.594 0.954 0.202 -0.025 0.040 -0.051
N6 -1.023 1.457 1.545 -0.007 -0.014 0.025
O7 -0.137 1.735 2.338 -0.008 0.000 -0.008
O8 -2.220 1.570 1.746 0.029 0.001 -0.018
H9 1.115 -2.030 -2.503 1.543 -0.812 -3.404
H10 0.075 -2.525 -1.052 0.774 0.526 -0.967
H11 1.550 0.133 -1.465 0.013 0.138 0.088
H12 1.174 0.089 1.036 0.007 -0.001 -0.024
H13 -0.118 1.797 -0.294 -0.004 -0.022 0.006
H14 -1.493 0.650 -0.324 0.014 0.001 0.010

## CCc1ccc(CN)cc1

Energy above the relaxed shape: 10.871 eV

atom x y z Fx Fy Fz
C1 0.275 3.177 1.645 3.660 -5.113 3.700
C2 -0.755 2.611 0.830 -3.114 -5.679 -1.442
C3 -0.543 1.049 0.282 4.562 2.058 -1.302
C4 0.403 0.814 -0.939 -5.635 5.760 5.395
C5 0.760 -0.356 -1.270 1.000 -2.723 0.713
C6 0.348 -1.247 -0.278 9.097 -8.536 -11.791
C7 0.971 -2.776 -0.917 -17.669 1.031 10.113
N8 -0.172 -3.339 -1.880 0.525 -3.398 4.973
C9 -0.440 -1.150 0.661 -0.984 -19.100 2.760
C10 -0.649 -0.082 1.080 -7.153 17.359 6.888
H11 1.311 3.062 1.202 -1.283 0.998 0.228
H12 0.460 2.394 2.645 -0.604 1.963 -2.467
H13 -0.010 4.032 2.128 -0.122 2.605 0.661
H14 -1.788 2.367 1.256 1.315 1.445 0.067
H15 -0.858 3.153 -0.050 -0.625 1.117 -1.624
H16 0.648 1.702 -1.350 0.878 2.600 -1.962
H17 1.420 -0.442 -2.103 0.374 -1.095 -0.230
H18 0.862 -3.590 -0.216 1.033 0.247 0.680
H19 1.588 -2.823 -1.508 12.457 0.162 -9.881
H20 -1.163 -3.467 -1.586 1.374 -0.292 1.621
H21 -0.453 -2.872 -2.607 -0.122 4.238 -5.604
H22 -0.792 -2.333 1.411 1.174 3.541 -2.332
H23 -1.272 -0.043 1.950 -0.137 0.812 0.837